## Bond dissociation enthalpy by substituent, calculated (isolated molecules, 298.15 K, from a machine-learned potential, ±0.02 eV)

| substituent | molecule | product | bond dissociation enthalpy (eV) |
| --- | --- | --- | --- |
| dihydroxyboryl | OB(O)c1ccc(CCl)cc1 | OB(O)c1[c]cc(CCl)cc1 + [H] | 4.790 |
| propynyl | CC#Cc1ccc(CCl)cc1 | CC#Cc1[c]cc(CCl)cc1 + [H] | 4.942 |
| trifluoromethyl | FC(F)(F)c1ccc(CCl)cc1 | FC(F)(F)c1[c]cc(CCl)cc1 + [H] | 4.960 |
| chloro | ClCc1ccc(Cl)cc1 | ClCc1c[c]c(Cl)cc1 + [H] | 4.972 |
| cyano | N#Cc1ccc(CCl)cc1 | N#Cc1[c]cc(CCl)cc1 + [H] | 4.975 |

| substituent | molecule | product | bond dissociation enthalpy (eV) |
| --- | --- | --- | --- |
| cyclopropyl | Clc1cc2cccc(C3CC3)c2[nH]1 | Clc1[c]c2cccc(C3CC3)c2[nH]1 + [H] | 5.248 |
| mercapto | Sc1cccc2cc(Cl)[nH]c12 | Sc1cccc2[c]c(Cl)[nH]c12 + [H] | 5.251 |
| methoxy | COc1cccc2cc(Cl)[nH]c12 | COc1cccc2[c]c(Cl)[nH]c12 + [H] | 5.256 |
| chloro | Clc1cc2cccc(Cl)c2[nH]1 | Clc1[c]c2cccc(Cl)c2[nH]1 + [H] | 5.261 |
| methoxycarbonyl | COC(=O)c1cccc2cc(Cl)[nH]c12 | COC(=O)c1cccc2[c]c(Cl)[nH]c12 + [H] | 5.264 |